Computed conformers of CN(C)[C@H]1CN(CO)C[C@@]2(Br)CSCN[C@H]12 (gas phase, atoms numbered as in the SMILES, hydrogens last, machine-learned potential, ±0.4 kJ/mol)

conformer	shape	ΔE (kJ/mol)
1	C1-N2-C4-C5 -82°; C5-N6-C7-O8 63°; N6-C7-O8-H28 83°; N2 on C4 equatorial; C7 on N6 equatorial; Br11 on C10 axial; C12 on C10 equatorial; N15 on C16 equatorial; C9 on C10 equatorial; Br11 on C10 axial; C4 on C16 equatorial	0.0
2	C1-N2-C4-C5 147°; C5-N6-C7-O8 -70°; N6-C7-O8-H28 -52°; N2 on C4 equatorial; C7 on N6 equatorial; Br11 on C10 axial; C12 on C10 equatorial; N15 on C16 equatorial; C9 on C10 equatorial; Br11 on C10 axial; C4 on C16 equatorial	0.7
3	C1-N2-C4-C5 -66°; C5-N6-C7-O8 65°; N6-C7-O8-H28 -180°; N2 on C4 equatorial; C7 on N6 equatorial; Br11 on C10 axial; C12 on C10 equatorial; N15 on C16 equatorial; C9 on C10 equatorial; Br11 on C10 axial; C4 on C16 equatorial	7.6
4	C1-N2-C4-C5 -83°; C5-N6-C7-O8 -69°; N6-C7-O8-H28 143°; N2 on C4 equatorial; C7 on N6 equatorial; Br11 on C10 axial; C12 on C10 equatorial; N15 on C16 equatorial; C9 on C10 equatorial; Br11 on C10 axial; C4 on C16 equatorial	14.6
5	C1-N2-C4-C5 -143°; C5-N6-C7-O8 -167°; N6-C7-O8-H28 50°; N2 on C4 equatorial; C7 on N6 equatorial; Br11 on C10 axial; C12 on C10 equatorial; N15 on C16 equatorial; C9 on C10 equatorial; Br11 on C10 axial; C4 on C16 equatorial	15.4